A relaxed molecule, computed positions (Å). Atoms in the order of the SMILES, hydrogens last

**C=C(/C=C/SC)C(=O)O**

atom x y z
C1 2.278 1.662 -0.713
C2 1.408 0.761 -0.221
C3 0.007 0.793 -0.625
C4 -0.981 -0.024 -0.227
S5 -2.612 0.145 -0.813
C6 -3.390 -1.231 0.050
C7 1.898 -0.267 0.738
O8 1.222 -1.118 1.264
O9 3.220 -0.172 0.989
H10 1.940 2.417 -1.409
H11 3.318 1.657 -0.430
H12 -0.227 1.581 -1.334
H13 -0.800 -0.823 0.477
H14 -2.923 -2.172 -0.229
H15 -4.432 -1.244 -0.261
H16 -3.339 -1.089 1.126
H17 3.414 -0.877 1.616